Reaction enthalpies from bond strengths, calculated (gas phase, 298.15 K, bond dissociation enthalpies in kcal/mol, ±0.5 kcal/mol)

CSCC(O)=CC(F)F + [H][H] → OC=CC(F)F + CSC; broken C-C in CSCC(O)=CC(F)F 96.9, H-H in [H][H] 104.1; formed C-H in OC=CC(F)F 109.9, C-H in CSC 93.5; ΔH 201.0 - 203.4 = -2.4 kcal/mol